**Heats of reaction (computed, gas phase, 298.15 K, ±2 kJ/mol)**

| reaction | ΔH (kJ/mol) | ΔG (kJ/mol) |
| --- | --- | --- |
| CC(O)=CCC(=O)O + hydrogen bromide, Br = CC(O)C(Br)CC(=O)O | -47 | -3 |
| CC(O)=CCC(=O)O + hydrogen, [H][H] = CC(O)CCC(=O)O | -96 | -60 |
| CC(O)=CCC(=O)O = CC=C(C)O + carbon dioxide, O=C=O | -18 | -68 |
| CC(O)=CCC(=O)O + hydrogen bromide, Br = CC(O)(Br)CCC(=O)O | -70 | -22 |
| CC(O)=CCC(=O)O + methane, C = ethane, CC + O=C(O)CC=CO | 35 | 31 |
| CC(O)=CCC(=O)O + chlorine, ClCl = O=C(O)CC=C(O)CCl + hydrogen chloride, Cl | -108 | -106 |
| CC(O)=CCC(=O)O + chlorine, ClCl = CC(O)=CC(Cl)C(=O)O + hydrogen chloride, Cl | -107 | -104 |
| CC(O)=CCC(=O)O + water, O = CC(O)C(O)CC(=O)O | -30 | 18 |